Isomers (calculated, gas phase, 298.15 K)

C5H7N3O2 (±1.9 kJ/mol):

isomer,relative enthalpy (kJ/mol)
COC(=O)n1ccnc1N,0
CCc1nncn1C(=O)O,24
CC(=O)c1nnn(C)c1O,112
CCOc1nc(C=O)n[nH]1,113
COc1ccnc(NO)n1,187

C12H14 (±0.9 kJ/mol):

isomer,relative enthalpy (kJ/mol)
C(=C\C1CC1)/Cc1ccccc1,0
C(=C/C1CC1)/Cc1ccccc1,4